# Conformers (computed, isolated molecules, atoms numbered as in the SMILES, hydrogens last, machine-learned potential, ±0.4 kJ/mol)

## CC(=O)c1noc(/C=C\[C@H]2CCC[C@@H](C#N)C2)n1

conformer	shape	energy above the lowest (kJ/mol)
1	C1-C2-C4-N5 0°; O6-C7-C8-C9 -171°; C8-C9-C10-C11 152°; C9 on C10 axial; C15 on C14 axial	0.0
2	C1-C2-C4-N5 0°; O6-C7-C8-C9 10°; C8-C9-C10-C11 143°; C9 on C10 equatorial; C15 on C14 equatorial	1.2
3	C1-C2-C4-N5 -1°; O6-C7-C8-C9 2°; C8-C9-C10-C11 120°; C9 on C10 equatorial; C15 on C14 equatorial	2.0
4	C1-C2-C4-N5 6°; O6-C7-C8-C9 -176°; C8-C9-C10-C11 -65°; C9 on C10 equatorial; C15 on C14 equatorial	7.3
5	C1-C2-C4-N5 2°; O6-C7-C8-C9 9°; C8-C9-C10-C11 150°; C9 on C10 axial; C15 on C14 axial	8.6

## CC(=O)c1noc(O[C@H](Cl)N(c2nnns2)[Si](C)(C)C)n1

conformer	shape	energy above the lowest (kJ/mol)
1	C1-C2-C4-N5 -2°; O6-C7-O8-C9 -174°; C7-O8-C9-Cl10 -165°; O8-C9-N11-C12 53°; C9-N11-C12-N13 -179°	0.0
2	C1-C2-C4-N5 -2°; O6-C7-O8-C9 172°; C7-O8-C9-Cl10 -82°; O8-C9-N11-C12 56°; C9-N11-C12-N13 178°	8.0
3	C1-C2-C4-N5 6°; O6-C7-O8-C9 -170°; C7-O8-C9-Cl10 -163°; O8-C9-N11-C12 -130°; C9-N11-C12-N13 166°	17.4
4	C1-C2-C4-N5 -2°; O6-C7-O8-C9 172°; C7-O8-C9-Cl10 -78°; O8-C9-N11-C12 -144°; C9-N11-C12-N13 177°	17.4

## CC(=O)c1noc2c1C[C@H](S(C)(=O)=O)OC[C@H]1CC[C@]21S(C)(=O)=O

conformer	shape	energy above the lowest (kJ/mol)
1	C1-C2-C4-N5 12°; C9-C10-S11-C12 -67°; C19-C20-S21-C22 -70°	0.0
2	C1-C2-C4-N5 -7°; C9-C10-S11-C12 -178°; C19-C20-S21-C22 -166°	3.2
3	C1-C2-C4-N5 7°; C9-C10-S11-C12 178°; C19-C20-S21-C22 -50°	7.6
4	C1-C2-C4-N5 -7°; C9-C10-S11-C12 71°; C19-C20-S21-C22 -69°	9.3

## CC(=O)c1noc2c1C[C@H](S(C)(=O)=O)OC[C@H]1CC[C@@]21S(C)(=O)=O

conformer	shape	energy above the lowest (kJ/mol)
1	C1-C2-C4-N5 -16°; C9-C10-S11-C12 175°; C19-C20-S21-C22 78°	0.0
2	C1-C2-C4-N5 -13°; C9-C10-S11-C12 74°; C19-C20-S21-C22 76°	6.5
3	C1-C2-C4-N5 -2°; C9-C10-S11-C12 -33°; C19-C20-S21-C22 79°	15.8
4	C1-C2-C4-N5 -21°; C9-C10-S11-C12 172°; C19-C20-S21-C22 -42°	17.2
5	C1-C2-C4-N5 -9°; C9-C10-S11-C12 -173°; C19-C20-S21-C22 76°	19.5

## CC(=O)c1noc2c1C[C@H](S(C)(=O)=O)OC[C@@H]1CC[C@]21S(C)(=O)=O

conformer	shape	energy above the lowest (kJ/mol)
1	C1-C2-C4-N5 6°; C9-C10-S11-C12 180°; C19-C20-S21-C22 -77°	0.0
2	C1-C2-C4-N5 -8°; C9-C10-S11-C12 68°; C19-C20-S21-C22 -78°	5.8
3	C1-C2-C4-N5 -11°; C9-C10-S11-C12 73°; C19-C20-S21-C22 -70°	9.0
4	C1-C2-C4-N5 -36°; C9-C10-S11-C12 167°; C19-C20-S21-C22 48°	11.4
5	C1-C2-C4-N5 143°; C9-C10-S11-C12 167°; C19-C20-S21-C22 -77°	14.3

## CC(=O)c1noc2c1C[C@H](S(C)(=O)=O)OC[C@@H]1CC[C@@]21S(C)(=O)=O

conformer	shape	energy above the lowest (kJ/mol)
1	C1-C2-C4-N5 15°; C9-C10-S11-C12 -65°; C19-C20-S21-C22 175°	0.0
2	C1-C2-C4-N5 10°; C9-C10-S11-C12 -65°; C19-C20-S21-C22 62°	1.7
3	C1-C2-C4-N5 4°; C9-C10-S11-C12 -172°; C19-C20-S21-C22 175°	5.5